## Computed reaction enthalpies from bond strengths (gas phase, 298.15 K, bond dissociation enthalpies in kcal/mol, ±0.6 kcal/mol)

COc1ccc2cc(C(F)(F)F)oc2c1 + hydrogen, [H][H] -> methane, C + Oc1ccc2cc(C(F)(F)F)oc2c1
Broken: C-O in COc1ccc2cc(C(F)(F)F)oc2c1 63.9, H-H in hydrogen, [H][H] 104.1
Formed: C-H in methane, C 104.7, O-H in Oc1ccc2cc(C(F)(F)F)oc2c1 85.8
ΔH = 168.0 - 190.5 = -22.5 kcal/mol